**Reaction thermochemistry, calculated (isolated molecules, 298.15 K, from a machine-learned potential, ±3 kJ/mol)**

| reaction | heat of reaction (kJ/mol) | Gibbs energy of reaction (kJ/mol) | log10 K |
| --- | --- | --- | --- |
| CC(=O)NCC(=O)C=CCS + [H][H] = CC(=O)NCC(=O)CCCS | -117 | -80 | 13.9 |
| CC(=O)NCC(=O)C=CCS + O = CC(=O)NCC(=O)CC(O)CS | -52 | 2 | -0.4 |